Computed reaction enthalpies from bond strengths (gas phase, 298.15 K, bond dissociation enthalpies in kJ/mol, machine-learned potential, ±2 kJ/mol)

COS(=O)(=O)c1cccc(N(C)C)c1 + hydrogen, [H][H] → COS(=O)(=O)c1ccccc1 + dimethylamine, CNC
Broken: C-N in COS(=O)(=O)c1cccc(N(C)C)c1 403, H-H in hydrogen, [H][H] 435
Formed: C-H in COS(=O)(=O)c1ccccc1 474, N-H in dimethylamine, CNC 393
ΔH = 838 - 867 = -29 kJ/mol

O=C1C=C(S)C(=O)O1 + hydrogen fluoride, F → O=C1C=C(F)C(=O)O1 + hydrogen sulfide, S
Broken: C-S in O=C1C=C(S)C(=O)O1 409, F-H in hydrogen fluoride, F 570
Formed: C-F in O=C1C=C(F)C(=O)O1 533, S-H in hydrogen sulfide, S 380
ΔH = 979 - 913 = 66 kJ/mol

N#CC1CC(C=O)OC1=O + hydrogen peroxide, OO → N#CC1CC(O)OC1=O + formic acid, O=CO
Broken: C-C in N#CC1CC(C=O)OC1=O 331, O-O in hydrogen peroxide, OO 210
Formed: C-O in N#CC1CC(O)OC1=O 425, C-O in formic acid, O=CO 457
ΔH = 541 - 882 = -341 kJ/mol

CC(=O)OCN(C)C(=O)CC(C)(C)C + hydrogen sulfide, S → methanethiol, CS + CC(=O)OCNC(=O)CC(C)(C)C
Broken: C-N in CC(=O)OCN(C)C(=O)CC(C)(C)C 376, S-H in hydrogen sulfide, S 380
Formed: C-S in methanethiol, CS 311, N-H in CC(=O)OCNC(=O)CC(C)(C)C 461
ΔH = 756 - 772 = -16 kJ/mol

O=C1NC(=O)C(Br)N1 + hydrogen bromide, Br → bromine, BrBr + O=C1CNC(=O)N1
Broken: Br-C in O=C1NC(=O)C(Br)N1 223, Br-H in hydrogen bromide, Br 365
Formed: Br-Br in bromine, BrBr 192, C-H in O=C1CNC(=O)N1 355
ΔH = 588 - 547 = 41 kJ/mol